## Tautomeric equilibria, computed (isolated molecules, 298.15 K, machine-learned potential, ±1.5 kJ/mol)

tautomer A: tautomer B, ΔH (A to B) (kJ/mol), ΔG (A to B) (kJ/mol), B at equilibrium (%)
CC(=O)CCC=C=O: CC(O)=CCC=C=O, 50.7, 51.4, <1
CC(=O)CCC=C=O: CC(=O)CCC#CO, 127.3, 119.8, <1
CC(=O)CCC=C=O: C=C(O)CCC=C=O, 50.8, 52.7, <1
CC(=O)CCC=C=O: C=C(O)CCC#CO, 177.2, 173.6, <1